# Proton affinities (computed, isolated molecules, 298.15 K, machine-learned potential, ±0.02 eV)

## CC(C)CC(C)CCN

ion formed,atom,proton affinity (eV)
CC(C)CC(C)CC[NH3+],N,9.633

## ClC1COOO1

ion formed,atom,proton affinity (eV)
ClC1CO[OH+]O1,O,6.841

## ONc1ccccc1F

ion formed,atom,proton affinity (eV)
O[NH2+]c1ccccc1F,N,8.845